## Effects of one substituent (calculated, isolated molecules, 298.15 K, ±0.02 eV)

### Bond dissociation enthalpy

| substituent | molecule | product | bond dissociation enthalpy (eV) |
| --- | --- | --- | --- |
| cyclopropyl | Clc1ccc(C2CC2)nc1 | Clc1c[c]c(C2CC2)nc1 + [H] | 4.822 |
| H | Clc1cccnc1 (3-chloropyridine) | Clc1c[c]cnc1 + [H] | 4.908 |
| acetamido | CC(=O)Nc1ccc(Cl)cn1 | CC(=O)Nc1[c]cc(Cl)cn1 + [H] | 4.951 |
| bromo | Clc1ccc(Br)nc1 | Clc1c[c]c(Br)nc1 + [H] | 4.956 |
| carboxy | O=C(O)c1ccc(Cl)cn1 | O=C(O)c1[c]cc(Cl)cn1 + [H] | 5.026 |

### Deprotonation enthalpy

| substituent | molecule | product | deprotonation enthalpy (eV) |
| --- | --- | --- | --- |
| acetamido | CC(=O)NNC(=O)NC#N | CC(=O)N[N-]C(=O)NC#N | 14.061 |
| difluoromethyl | N#CNC(=O)NC(F)F | N#CNC(=O)[N-]C(F)F | 14.134 |
| mercapto | N#CNC(=O)NS | N#CNC(=O)[N-]S | 14.346 |
| dihydroxyboryl | N#CNC(=O)NB(O)O | N#CNC(=O)[N-]B(O)O | 14.619 |
| fluoromethyl | N#CNC(=O)NCF | N#CNC(=O)[N-]CF | 14.633 |

### Loss of carbon dioxide

| substituent | molecule | product | reaction enthalpy (eV) |
| --- | --- | --- | --- |
| acetyl | CC(=O)C(Nc1ccncc1)C(=O)O | CC(=O)CNc1ccncc1 + O=C=O | -0.338 |
| methoxy | COC(Nc1ccncc1)C(=O)O | COCNc1ccncc1 + O=C=O | -0.319 |
| 2-furyl | O=C(O)C(Nc1ccncc1)c1ccco1 | c1coc(CNc2ccncc2)c1 + O=C=O | -0.311 |
| allyl | C=CCC(Nc1ccncc1)C(=O)O | C=CCCNc1ccncc1 + O=C=O | -0.274 |
| H | O=C(O)CNc1ccncc1 | CNc1ccncc1 + O=C=O | -0.264 |